## Calculated vibrations (gas phase, harmonic)

### CSc1ccc(C(F)(F)F)cn1, C7H6F3NS

Frequencies (harmonic, cm-1): 14, 68, 84, 134, 166, 203, 210, 277, 358, 378, 420, 424, 504, 510, 586, 612, 641, 725, 748, 762, 808, 845, 965, 983, 991, 994, 1028, 1097, 1141, 1172, 1176, 1204, 1288, 1311, 1359, 1363, 1406, 1465, 1480, 1516, 1600, 1652, 3064, 3163, 3169, 3195, 3204, 3210
Zero-point energy: 3.327 eV
Entropy at 298.15 K (vibrations below 60 cm^-1 counted as 60): 439.8 J/(mol K)
Rotational constants (GHz): 2.383, 0.380, 0.348

### CSc1ccc(C(F)(F)F)nc1, C7H6F3NS

Frequencies (harmonic, cm-1): 31, 54, 76, 140, 203, 217, 254, 276, 347, 387, 411, 420, 501, 504, 585, 596, 643, 725, 752, 779, 810, 852, 946, 977, 978, 990, 1036, 1101, 1138, 1160, 1203, 1205, 1278, 1332, 1358, 1378, 1403, 1479, 1494, 1514, 1608, 1630, 3048, 3140, 3153, 3167, 3212, 3229
Zero-point energy: 3.330 eV
Entropy at 298.15 K (vibrations below 60 cm^-1 counted as 60): 438.1 J/(mol K)
Rotational constants (GHz): 2.453, 0.374, 0.344